**Calculated electron affinities of radicals (gas phase, 298.15 K, from a machine-learned potential, ±2 kJ/mol)**

| radical | anion | electron affinity (kJ/mol) |
| --- | --- | --- |
| CC(=O)[CH]NC(=O)C(N)S(C)(=O)=O | CC(=O)[CH-]NC(=O)C(N)S(C)(=O)=O | 220.2 |
| CC(=O)CNC(=O)[C](N)S(C)(=O)=O | CC(=O)CNC(=O)[C-](N)S(C)(=O)=O | 220.6 |
| [CH2]C(=O)CNC(=O)C(N)S(C)(=O)=O | [CH2-]C(=O)CNC(=O)C(N)S(C)(=O)=O | 259.7 |
| [CH2]S(=O)(=O)C(N)C(=O)NCC(C)=O | [CH2-]S(=O)(=O)C(N)C(=O)NCC(C)=O | 264.0 |
| CC(=O)C[N]C(=O)C(N)S(C)(=O)=O | CC(=O)C[N-]C(=O)C(N)S(C)(=O)=O | 349.7 |